**Calculated isomers of C15H28N4O (isolated molecules, 298.15 K, ±0.3 kcal/mol)**

{"isomer": "C[C@@H]1CCN[C@@H]2C[C@H](NC(=O)[C@@H]3CCCCN3)CN[C@H]12", "relative_enthalpy_kcal_per_mol": 10.0}
{"isomer": "C[C@@H]1CCN[C@H]2C[C@@H](NC(=O)[C@H]3CCCCN3)CN[C@@H]12", "relative_enthalpy_kcal_per_mol": 5.0}
{"isomer": "C[C@@H]1CCN[C@@H]2C[C@H](NC(=O)[C@@H]3CCCCN3)CN[C@@H]12", "relative_enthalpy_kcal_per_mol": 3.4}
{"isomer": "C[C@@H]1CCN[C@H]2C[C@@H](NC(=O)[C@H]3CCCCN3)CN[C@H]12", "relative_enthalpy_kcal_per_mol": 0.0}